**Dissociation curves, calculated (gas phase, molecules kept rigid in the shapes that they have in contact, zero with the same shapes far apart, ±0.1 kcal/mol)**

N/N=C/[SiH3] and ethylene oxide, C1CO1, H···O

distance (Å),energy (kcal/mol)
1.62,-2.0
1.82,-6.1
2.02,-7.0
2.22,-6.5
2.42,-5.6
2.72,-4.2
3.02,-3.1
3.52,-1.9
4.02,-1.2
5.02,-0.5
6.02,-0.3
8.02,-0.1

COCC(=N)N and thiophene, c1ccsc1, C···S

distance (Å),energy (kcal/mol)
3.28,-2.7
3.48,-4.3
3.68,-4.7
3.88,-4.5
4.08,-4.0
4.38,-3.1
4.68,-2.4
5.18,-1.5
5.68,-0.9
6.68,-0.4
7.68,-0.2
9.68,-0.1